# Geometry (calculated, isolated molecules, Å, at the energy minimum)

24
C10H12Cl2
C -1.222 0.731 -2.942
H 3.655 -1.590 1.658
C 0.297 -1.505 1.191
H 3.306 0.861 1.661
H -2.034 -0.331 1.085
H 1.718 -3.103 1.359
C 2.466 0.194 1.529
C -1.283 0.448 0.957
C 1.189 0.716 1.361
H -0.183 -0.390 -1.434
H -2.426 1.480 -0.562
C -1.423 1.068 -0.435
H -1.490 1.222 1.698
H 1.043 1.789 1.363
C 1.575 -2.032 1.360
Cl 0.104 1.908 -3.158
C 2.662 -1.183 1.528
H -1.112 -0.017 -3.719
Cl -2.366 -1.225 -1.561
C 0.089 -0.127 1.190
C -1.146 0.099 -1.567
H -0.547 -2.168 1.054
H -2.159 1.265 -3.075
H -0.713 1.891 -0.539
SMILES: ClC[C@H](Cl)CCc1ccccc1

48
C18H24N2O3S
C -1.498 -0.078 -3.341
H 0.257 3.653 2.898
H -1.649 -2.725 -4.149
C 1.470 -2.494 0.088
H 1.083 1.267 1.144
H 4.066 1.854 3.130
H -2.527 -2.229 -1.991
O -1.480 3.329 0.468
C 2.085 2.671 3.134
C -0.811 1.068 2.122
H -0.434 -0.083 -1.476
C -1.403 -0.415 -1.864
C -0.200 2.701 0.327
C -1.520 -1.923 -1.679
O -2.478 0.199 -1.163
H 1.161 -3.016 -0.807
O -0.538 -2.626 -2.416
C -1.358 2.218 -0.430
C -2.130 0.974 -0.024
H 0.534 3.314 -0.185
H -0.611 -0.413 0.601
H 1.539 -2.606 3.463
H -2.514 -0.308 -3.673
H -1.387 -2.194 -0.633
C -0.663 -2.382 -3.809
H -1.339 0.990 -3.494
H -1.576 1.712 2.560
N 1.999 -1.298 -0.119
H 2.382 3.352 3.923
C 1.663 -2.274 2.442
C 0.304 1.932 1.522
H 3.124 1.403 1.709
C -1.418 0.166 1.055
N 2.389 -0.559 0.930
C -0.487 -0.908 -4.127
H -0.388 0.468 2.929
H -1.456 2.485 -1.477
S 2.685 -0.021 3.541
H 0.100 -2.989 -4.291
C 3.070 1.595 2.779
H -3.089 1.320 0.365
C 0.889 2.837 2.561
C 1.288 -3.036 1.368
H -0.608 -0.749 -5.200
H 0.852 -4.016 1.492
H 0.529 -0.612 -3.859
C 2.218 -1.011 2.164
H -2.124 -0.543 1.490
SMILES: C(=C/[C@H]1CC[C@H](O[C@@H]2CCCOC2)[C@H]2O[C@H]21)/CSc1cccnn1

28
C10H16N2
C -1.680 0.194 0.580
H 0.013 2.154 -2.379
H -2.957 -0.842 2.681
H -0.490 0.158 4.199
N -1.018 0.482 -0.543
C 0.240 1.202 -2.856
H 2.171 1.895 -1.037
N 0.835 -0.757 0.272
H -2.101 -0.058 4.889
C 2.339 0.938 -1.531
C 1.010 0.283 -1.917
H 1.835 -1.724 -1.957
C 1.289 -1.051 -2.616
H -0.702 0.754 -3.164
C -1.145 -0.569 1.606
C -1.556 0.165 3.973
H 0.844 1.392 -3.744
H 0.358 -1.535 -2.914
H -1.821 1.172 3.653
C 0.220 -0.004 -0.653
H 2.905 0.296 -0.859
H -2.688 0.589 0.656
C -1.885 -0.851 2.880
H 0.653 -1.642 2.118
C 0.150 -1.026 1.378
H -1.637 -1.855 3.227
H 2.932 1.118 -2.428
H 1.885 -0.880 -3.514
SMILES: CCc1cnc(C(C)(C)C)nc1

36
C11H18BrClN2OS2
H -0.405 -0.195 -4.185
N -1.610 0.243 0.568
H -2.955 0.096 -1.838
H -0.728 1.104 -2.062
H 0.918 1.306 -2.692
C 0.859 0.990 -0.050
C 0.208 0.579 -2.278
O 0.719 0.036 -1.074
C 1.597 -0.961 1.353
H 2.160 1.630 2.245
C 1.123 1.328 2.382
C -2.617 -0.831 2.291
H 0.099 1.769 -0.136
Cl -0.463 -1.267 3.949
H -3.358 -1.292 2.917
H 0.485 2.208 2.308
C -1.272 -0.722 2.545
Br 3.337 -2.845 -1.135
C 0.736 0.315 1.309
H 4.628 -0.740 -0.820
H 2.897 -0.420 -1.184
S -4.270 -0.033 0.170
H 1.849 1.458 -0.095
H -4.541 0.897 -1.962
C -0.016 -0.564 -3.237
C 3.598 -0.985 -0.583
H 0.916 -1.094 -3.424
H -0.730 -1.269 -2.814
N -0.678 -0.085 1.503
H 1.270 -1.655 0.581
S 3.376 -0.697 1.158
C -2.766 -0.209 1.038
H 1.017 0.906 3.378
C -3.666 0.745 -1.334
H -3.201 1.701 -1.109
H 1.485 -1.447 2.317
SMILES: CCOC[C@](C)(CSCBr)n1nc(SC)cc1Cl

34
C11H18ClNOS2
H -0.886 -0.176 -2.941
H -1.084 -1.713 2.846
C 0.320 1.925 1.985
H 1.322 0.287 -3.985
C 1.903 -1.479 1.244
Cl -1.531 2.017 -2.451
H 2.090 1.425 0.802
H -1.371 0.662 -0.114
H -1.609 1.174 1.955
S 0.676 -2.803 1.568
H 0.081 2.510 1.091
C -0.305 0.705 -2.681
C -0.230 -0.277 1.440
H -0.548 -2.138 -0.900
C -1.294 -1.448 -0.506
H 2.396 1.432 2.536
H -2.058 -1.289 -1.266
S 0.680 0.425 -1.215
O -0.090 1.257 -5.036
H 2.833 -1.752 1.737
C -0.625 -0.135 -0.084
H 2.075 -1.372 0.175
C -1.865 -1.990 0.801
H -0.726 1.967 -4.912
C 0.611 1.097 -3.828
N -0.688 0.860 2.231
H -2.774 -1.448 1.077
H 0.347 2.601 2.836
C -0.769 -1.668 1.806
C 1.232 -0.281 1.874
H -2.107 -3.050 0.752
H 1.164 -0.507 2.941
H 1.163 2.000 -3.552
C 1.665 1.179 1.772
SMILES: OC[C@H](Cl)S[C@H]1CC[C@H]2SC[C@H]3CCN[C@@]321

34
C11H18ClNOS2
C 2.236 2.003 1.390
O 2.343 2.084 -1.036
H -0.774 -0.699 -2.979
N 0.512 -0.090 -1.382
Cl 3.127 1.257 2.767
C -0.293 -0.461 -0.214
C -1.515 0.956 -1.798
C 2.963 1.587 0.111
H 3.974 1.991 0.162
H 0.121 0.813 -3.245
H 0.123 -0.942 3.103
H -1.541 -2.723 1.772
H 1.597 1.477 -1.210
H -3.637 -0.509 -0.988
C -0.394 0.206 -2.501
S -2.097 -2.348 -0.936
H 0.203 -2.926 1.750
C -2.787 -0.776 -0.364
H -1.825 1.006 0.341
C -0.606 -2.249 1.478
C -0.565 -1.983 -0.048
C -1.659 0.258 -0.435
H -3.140 -0.895 0.661
S 0.476 1.676 1.445
H 0.228 -2.563 -0.520
C 0.394 -0.098 1.112
H -1.355 -0.388 2.328
H -2.443 0.952 -2.367
H 1.169 -0.824 -1.616
C -0.399 -0.884 2.150
H -1.211 1.990 -1.639
H 2.306 3.080 1.526
H 1.421 -0.471 1.092
H 3.048 0.495 0.092
SMILES: OC[C@H](Cl)S[C@H]1CC[C@H]2SC[C@@H]3CCN[C@@]321